Heats of reaction, calculated (isolated molecules, 298.15 K, ±3 kJ/mol):

reaction: type; ΔH (kJ/mol)
C#CCN=CCO + CC(=O)O = C#CCN=CCOC(C)=O + O: reverse of the hydrolysis of the C(=O)-O bond; -2
C#CCNCCOC(C)=O = C#CCN=CCOC(C)=O + [H][H]: reverse of the hydrogenation of the C=N bond; 101
C=CCN=CCOC(C)=O = C#CCN=CCOC(C)=O + [H][H]: reverse of the hydrogenation of the C#C bond to C=C; 182
C#CC + CN=CCOC(C)=O = C#CCN=CCOC(C)=O + C: reverse of the exchange of groups with methane; 0